Bond lengths and angles of C[S@@](=O)C(=O)/C=C/[C@H](O)CO, computed (gas phase, atoms numbered as in the SMILES, hydrogens last)

bond	length (Å)
C1-S2	1.801
S2=O3	1.483
S2-C4	1.857
C4=O5	1.205
C4-C6	1.470
C6=C7	1.337
C7-C8	1.493
C8-O9	1.416
C8-C10	1.522
C10-O11	1.408

angle	value (degrees)
C1-S2-O3	108.0
C1-S2-C4	93.3
O3-S2-C4	108.2
S2-C4-O5	118.6
S2-C4-C6	114.1
O5-C4-C6	127.2
C4-C6-C7	119.3
C6-C7-C8	124.7
C7-C8-O9	113.6
C7-C8-C10	110.8
O9-C8-C10	105.4
C8-C10-O11	111.1